## Interaction energies of FCCC(Cl)Cl and acetonitrile, CC#N, Cl···C (calculated, isolated molecules, molecules kept rigid in the shapes that they have in contact, zero with the same shapes far apart, ±0.004 eV)

| distance (Å) | energy (eV) |
| --- | --- |
| 3.16 | -0.145 |
| 3.36 | -0.201 |
| 3.56 | -0.215 |
| 3.76 | -0.207 |
| 3.96 | -0.189 |
| 4.26 | -0.155 |
| 4.56 | -0.125 |
| 5.06 | -0.085 |
| 5.56 | -0.059 |
| 6.56 | -0.031 |
| 7.56 | -0.018 |
| 9.56 | -0.008 |